**Conformers of C=CCC(CF)(OC)OC (calculated, gas phase, atoms numbered as in the SMILES, hydrogens last, machine-learned potential, ±0.4 kJ/mol)**

| conformer | shape | relative energy (kJ/mol) |
| --- | --- | --- |
| 1 | C1-C2-C3-C4 126°; C2-C3-C4-C5 -53°; C3-C4-C5-F6 77°; C3-C4-O7-C8 -56°; C3-C4-O9-C10 -176° | 0.0 |
| 2 | C1-C2-C3-C4 -122°; C2-C3-C4-C5 56°; C3-C4-C5-F6 171°; C3-C4-O7-C8 179°; C3-C4-O9-C10 60° | 3.0 |
| 3 | C1-C2-C3-C4 -118°; C2-C3-C4-C5 -58°; C3-C4-C5-F6 74°; C3-C4-O7-C8 -176°; C3-C4-O9-C10 -57° | 3.8 |
| 4 | C1-C2-C3-C4 130°; C2-C3-C4-C5 77°; C3-C4-C5-F6 -54°; C3-C4-O7-C8 180°; C3-C4-O9-C10 -57° | 5.1 |
| 5 | C1-C2-C3-C4 135°; C2-C3-C4-C5 161°; C3-C4-C5-F6 50°; C3-C4-O7-C8 178°; C3-C4-O9-C10 55° | 8.1 |